Enthalpies of isomers (calculated, gas phase, 298.15 K)

**C11H17NO (±0.01 eV)**

| isomer | ΔH relative to the lowest isomer listed (eV) |
| --- | --- |
| CC(C)(C)[C@H]1C=C[C@H](C(N)=O)C=C1 | 0.015 |
| CC(C)(C)[C@H]1C=C[C@@H](C(N)=O)C=C1 | 0.000 |

**C19H23NS3 (±0.014 eV)**

| isomer | ΔH relative to the lowest isomer listed (eV) |
| --- | --- |
| C(=N/[C@@H]1CC[C@]23CS[C@@H]2CSC[C@@H]3S1)/[C@H]1CCc2ccccc21 | 0.179 |
| C(=N/[C@@H]1CC[C@@]23CS[C@@H]2CSC[C@@H]3S1)/[C@@H]1CCc2ccccc21 | 0.041 |
| C(=N/[C@@H]1CC[C@@]23CS[C@@H]2CSC[C@H]3S1)/[C@H]1CCc2ccccc21 | 0.021 |
| C(=N/[C@@H]1CC[C@@]23CS[C@@H]2CSC[C@@H]3S1)/[C@H]1CCc2ccccc21 | 0.000 |

**C12H18OSi (±0.03 eV)**

| isomer | ΔH relative to the lowest isomer listed (eV) |
| --- | --- |
| C[Si](C)(C)[C@@H]1C[C@H]1/C=C\c1ccco1 | 1.094 |
| COc1ccc([C@@H]2CC[C@H]([SiH3])C2)cc1 | 0.977 |
| C[Si](C)(C)[C@@H]1C[C@@H]1Oc1ccccc1 | 0.401 |
| Cc1ccc([C@@H]2O[C@H]2[Si](C)(C)C)cc1 | 0.301 |
| C[Si](C)(C)C1=CCC[C@@H]1c1ccco1 | 0.182 |
| C/C(=C\Oc1ccccc1)[Si](C)(C)C | 0.000 |